Bond lengths and angles (computed, isolated molecules, atoms numbered as in the SMILES, hydrogens last):

C[C@H]1C[C@@H](N(C)CCCO)[C@@H](S(=O)(=O)CO)CS1

bond	length (Å)
C1-C2	1.520
C2-C3	1.524
C3-C4	1.530
C4-N5	1.469
N5-C6	1.456
N5-C7	1.458
C7-C8	1.524
C8-C9	1.524
C9-O10	1.416
C4-C11	1.539
C11-S12	1.818
S12=O13	1.434
S12=O14	1.447
S12-C15	1.793
C15-O16	1.396
C11-C17	1.524
C17-S18	1.799
S18-C2	1.813

angle	value (degrees)
C1-C2-C3	111.0
C1-C2-S18	107.8
C3-C2-S18	111.8
C2-C3-C4	113.5
C3-C4-N5	115.2
C3-C4-C11	113.2
N5-C4-C11	107.1
C4-N5-C6	110.3
C4-N5-C7	116.2
C6-N5-C7	111.2
N5-C7-C8	113.1
C7-C8-C9	114.4
C8-C9-O10	113.2
C4-C11-S12	109.7

C[C@H]1C[C@](N)(N(C)C)CS1

bond	length (Å)
C1-C2	1.521
C2-C3	1.535
C3-C4	1.538
C4-N5	1.467
C4-N6	1.464
N6-C7	1.456
N6-C8	1.458
C4-C9	1.530
C9-S10	1.808
S10-C2	1.834

angle	value (degrees)
C1-C2-C3	114.4
C1-C2-S10	110.7
C3-C2-S10	106.3
C2-C3-C4	110.2
C3-C4-N5	113.6
C3-C4-N6	109.7
C3-C4-C9	103.8
N5-C4-N6	111.7
N5-C4-C9	107.9
N6-C4-C9	109.7
C4-N6-C7	112.3
C4-N6-C8	112.7
C7-N6-C8	108.9
C4-C9-S10	106.1

C[C@H]1C[C@](N)(/N=C/n2ccnn2)N[C@H](/N=N/c2ccccc2)N1

bond	length (Å)
C1-C2	1.523
C2-C3	1.537
C3-C4	1.531
C4-N5	1.458
C4-N6	1.470
N6=C7	1.261
C7-N8	1.402
N8:C9	1.356
C9:C10	1.365
C10:N11	1.368
N11:N12	1.294
C4-N13	1.450
N13-C14	1.458
C14-N15	1.471
N15=N16	1.243
N16-C17	1.428
C17:C18	1.390
C18:C19	1.391
C19:C20	1.389
C20:C21	1.395
C21:C22	1.386
C14-N23	1.433
N23-C2	1.468
N12:N8	1.353
C22:C17	1.396

angle	value (degrees)
C1-C2-C3	114.0
C1-C2-N23	110.5
C3-C2-N23	111.7
C2-C3-C4	114.0
C3-C4-N5	110.3
C3-C4-N6	106.7
C3-C4-N13	108.7
N5-C4-N6	108.7
N5-C4-N13	110.8
N6-C4-N13	111.6
C4-N6-C7	118.6
N6-C7-N8	119.7
C7-N8-C9	130.0
C7-N8-N12	119.1

C[C@H]1C[C@](N)(/N=C\n2ccnn2)N[C@@H](/N=N/c2ccccc2)N1

bond	length (Å)
C1-C2	1.515
C2-C3	1.528
C3-C4	1.530
C4-N5	1.445
C4-N6	1.472
N6=C7	1.262
C7-N8	1.417
N8:C9	1.362
C9:C10	1.364
C10:N11	1.368
N11:N12	1.288
C4-N13	1.463
N13-C14	1.462
C14-N15	1.462
N15=N16	1.242
N16-C17	1.429
C17:C18	1.395
C18:C19	1.386
C19:C20	1.395
C20:C21	1.389
C21:C22	1.391
C14-N23	1.443
N23-C2	1.466
N12:N8	1.367
C22:C17	1.390

angle	value (degrees)
C1-C2-C3	111.7
C1-C2-N23	109.4
C3-C2-N23	111.6
C2-C3-C4	111.2
C3-C4-N5	108.5
C3-C4-N6	105.7
C3-C4-N13	110.9
N5-C4-N6	114.4
N5-C4-N13	107.2
N6-C4-N13	110.2
C4-N6-C7	126.8
N6-C7-N8	132.6
C7-N8-C9	135.6
C7-N8-N12	114.5

C[C@H]1C[C@H](N)[C@H](CCn2nccc2S)[C@H]1[C@H](O)c1cc(S)ns1

bond	length (Å)
C1-C2	1.520
C2-C3	1.528
C3-C4	1.525
C4-N5	1.465
C4-C6	1.546
C6-C7	1.529
C7-C8	1.522
C8-N9	1.452
N9:N10	1.340
N10:C11	1.334
C11:C12	1.400
C12:C13	1.383
C13-S14	1.752
C6-C15	1.552
C15-C16	1.534
C16-O17	1.421
C16-C18	1.504
C18:C19	1.368
C19:C20	1.423
C20-S21	1.756
C20:N22	1.315
N22:S23	1.655
C15-C2	1.549
S23:C18	1.710
C13:N9	1.360

angle	value (degrees)
C1-C2-C3	114.7
C1-C2-C15	117.0
C3-C2-C15	103.4
C2-C3-C4	103.7
C3-C4-N5	109.2
C3-C4-C6	102.4
N5-C4-C6	111.0
C4-C6-C7	116.2
C4-C6-C15	105.5
C7-C6-C15	113.1
C6-C7-C8	113.8
C7-C8-N9	112.8
C8-N9-N10	119.5
C8-N9-C13	128.6

C[C@H]1C[C@H](N)[C@@H](CCn2nccc2S)[C@@H]1[C@H](O)c1cc(S)ns1

bond	length (Å)
C1-C2	1.524
C2-C3	1.544
C3-C4	1.530
C4-N5	1.462
C4-C6	1.525
C6-C7	1.524
C7-C8	1.530
C8-N9	1.452
N9:N10	1.346
N10:C11	1.335
C11:C12	1.399
C12:C13	1.385
C13-S14	1.751
C6-C15	1.530
C15-C16	1.535
C16-O17	1.413
C16-C18	1.499
C18:C19	1.369
C19:C20	1.421
C20-S21	1.759
C20:N22	1.315
N22:S23	1.648
C15-C2	1.552
S23:C18	1.704
C13:N9	1.357

angle	value (degrees)
C1-C2-C3	112.0
C1-C2-C15	112.5
C3-C2-C15	105.0
C2-C3-C4	105.7
C3-C4-N5	117.0
C3-C4-C6	102.0
N5-C4-C6	111.1
C4-C6-C7	113.6
C4-C6-C15	103.4
C7-C6-C15	116.8
C6-C7-C8	114.6
C7-C8-N9	112.2
C8-N9-N10	119.3
C8-N9-C13	128.4